## Weakest bonds (computed, isolated molecules, 298.15 K, from a machine-learned potential, ±0.5 kcal/mol)

molecule                  weakest bond  bond dissociation enthalpy (kcal/mol)
CC(=O)OCCCCOO             O-O           46.4
CC=CCC(=O)OO              O-O           46.0
CC(CCN(C)C)N[N+](=O)[O-]  N-N           54.4